Reaction energies (computed, isolated molecules, 298.15 K, machine-learned potential, ±0.6 kcal/mol):

reaction: type, reaction enthalpy (kcal/mol), ΔG (kcal/mol)
CP(CCl)CO[N+](=O)[O-] + Cl (hydrogen chloride) → CP(C)CO[N+](=O)[O-] + ClCl (chlorine): reverse of the chlorination of a saturated carbon, 25.3, 24.5
CS(=O)(=O)C(Cl)O[N+](=O)[O-] + Cl (hydrogen chloride) → CS(=O)(=O)CO[N+](=O)[O-] + ClCl (chlorine): reverse of the chlorination of a saturated carbon, 25.0, 24.6
CC#N (acetonitrile) + CCO[N+](=O)[O-] (ethyl nitrate) → N#CCCO[N+](=O)[O-] + C (methane): reverse of the exchange of groups with methane, 1.7, 2.9
C#N (hydrogen cyanide) + CCO[N+](=O)[O-] (ethyl nitrate) → N#CCO[N+](=O)[O-] + C (methane): reverse of the exchange of groups with methane, 0.0, 0.4
NC(Cl)O[N+](=O)[O-] + Cl (hydrogen chloride) → NCO[N+](=O)[O-] + ClCl (chlorine): reverse of the chlorination of a saturated carbon, 26.4, 26.2
O=[N+]([O-])OC(Cl)B(O)O + Cl (hydrogen chloride) → O=[N+]([O-])OCB(O)O + ClCl (chlorine): reverse of the chlorination of a saturated carbon, 28.1, 26.7
O=[N+]([O-])OCCl + Br (hydrogen bromide) → O=[N+]([O-])OCBr + Cl (hydrogen chloride): reverse of the exchange of bromine for chlorine, -1.4, -1.4
O=[N+]([O-])OC(Cl)C(F)F + Cl (hydrogen chloride) → O=[N+]([O-])OCC(F)F + ClCl (chlorine): reverse of the chlorination of a saturated carbon, 26.3, 25.9